# Reaction enthalpies from bond strengths (calculated, isolated molecules, 298.15 K, bond dissociation enthalpies in kJ/mol, machine-learned potential, ±3 kJ/mol)

CC(=O)Oc1nc2ccc(C(C)(C)C)cc2[nH]1 + C (methane) -> COc1nc2ccc(C(C)(C)C)cc2[nH]1 + CC=O (acetaldehyde); broken O-C in CC(=O)Oc1nc2ccc(C(C)(C)C)cc2[nH]1 274.4, C-H in C (methane) 438.0; formed O-C in COc1nc2ccc(C(C)(C)C)cc2[nH]1 242.0, C-H in CC=O (acetaldehyde) 372.9; ΔH 712.4 - 614.9 = 97.5 kJ/mol

CC(=O)Oc1nc2ccc(C3CC3)cc2[nH]1 + [H][H] (hydrogen) -> c1nc2ccc(C3CC3)cc2[nH]1 + CC(=O)O (acetic acid); broken C-O in CC(=O)Oc1nc2ccc(C3CC3)cc2[nH]1 443.9, H-H in [H][H] (hydrogen) 435.4; formed C-H in c1nc2ccc(C3CC3)cc2[nH]1 484.0, O-H in CC(=O)O (acetic acid) 457.3; ΔH 879.3 - 941.3 = -62.0 kJ/mol

CC(=O)Oc1nc2ccc(F)cc2[nH]1 + N (ammonia) -> CC(N)=O (acetamide) + Oc1nc2ccc(F)cc2[nH]1; broken C-O in CC(=O)Oc1nc2ccc(F)cc2[nH]1 277.2, N-H in N (ammonia) 448.6; formed C-N in CC(N)=O (acetamide) 410.2, O-H in Oc1nc2ccc(F)cc2[nH]1 337.4; ΔH 725.8 - 747.6 = -21.8 kJ/mol

CC(=O)Oc1nc2ccc(N)cc2[nH]1 + Cl (hydrogen chloride) -> NCl + CC(=O)Oc1nc2ccccc2[nH]1; broken N-C in CC(=O)Oc1nc2ccc(N)cc2[nH]1 431.7, Cl-H in Cl (hydrogen chloride) 431.1; formed N-Cl in NCl 256.4, C-H in CC(=O)Oc1nc2ccccc2[nH]1 473.6; ΔH 862.8 - 730.0 = 132.8 kJ/mol